**Tautomers (calculated, gas phase, 298.15 K, ±0.013 to 0.03 eV)**

tautomer A: tautomer B | ΔH (A to B) (eV) | ΔG (A to B) (eV)
- COC=C(O)C(=O)O: COCC(=O)C(=O)O | 0.009 | -0.005
- COCC(O)=CC1CCC1: COCC(=O)CC1CCC1 | -0.349 | -0.380
- COC=C(O)CC1CCC1: COCC(=O)CC1CCC1 | -0.307 | -0.321
- COCC(O)=CF: COCC(=O)CF | -0.352 | -0.360
- COC=C(O)CF: COCC(=O)CF | -0.223 | -0.220
- COCC=C(O)C(F)(F)F: COCCC(=O)C(F)(F)F | -0.175 | -0.188
- COCC=C(O)c1ccc(C#N)cc1: COCCC(=O)c1ccc(C#N)cc1 | -0.294 | -0.320
- COCC=CO: COCCC=O | -0.267 | -0.309
- COc1ccc(C(=O)C=C(C)O)cc1: COc1ccc(C(=O)CC(C)=O)cc1 | 0.130 | 0.088
- C=C(O)CC(=O)c1ccc(OC)cc1: COc1ccc(C(=O)CC(C)=O)cc1 | -0.481 | -0.521
- COc1ccc(C(O)=CC(C)=O)cc1: COc1ccc(C(=O)CC(C)=O)cc1 | 0.102 | 0.082
- C=C(O)C=C(O)c1ccc(OC)cc1: COc1ccc(C(=O)CC(C)=O)cc1 | -0.728 | -0.762
- COc1ccc(C(O)=Cc2cccs2)cc1: COc1ccc(C(=O)Cc2cccs2)cc1 | -0.282 | -0.286
- COc1ccc(C=C(O)C(=O)O)cc1: COc1ccc(CC(=O)C(=O)O)cc1 | 0.025 | 0.008
- COc1ccc(CC(O)=C2CO2)cc1: COc1ccc(CC(=O)C2CO2)cc1 | -0.889 | -0.868
- COc1ccc(C=C(O)C2CO2)cc1: COc1ccc(CC(=O)C2CO2)cc1 | -0.215 | -0.228
- COc1ccc(C=C(O)CF)cc1: COc1ccc(CC(=O)CF)cc1 | -0.282 | -0.302
- COc1ccc(CC(O)=CF)cc1: COc1ccc(CC(=O)CF)cc1 | -0.385 | -0.403
- COc1ccc(C=C(O)Cl)cc1: COc1ccc(CC(=O)Cl)cc1 | -0.689 | -0.685